Isomers, calculated (gas phase, 298.15 K):

C10H16ClN3OS (±0.7 kcal/mol):

isomer: relative enthalpy (kcal/mol)
- CNC[C@@](C)(Cl)c1nc(S[C@H]2CO2)c(C)[nH]1: 40.7
- CCCCO[C@@H]1NCCc2nsnc2[C@H]1Cl: 24.6
- CC(C)(C)c1nc(CN)c(NC(=O)CCl)s1: 0.0

C11H8BrNO2 (±0.2 kcal/mol):

- N#Cc1ccc(CC(=O)/C=C(/O)Br)cc1: 11.0
- N#Cc1ccc(CC(=O)/C=C(\O)Br)cc1: 0.0

C17H29NO4S2 (±1 kcal/mol):

- COC(=O)[C@@]1(S)C[C@@H](S)C[C@@H]2[C@@H]1[C@H](OC[C@H]1CCCN1)C[C@H]2OC: 25.7
- COC(=O)N1CCC[C@@H]2[C@H]3S[C@@H](C)CCC[C@H]3[C@@H](S(C)(=O)=O)C[C@H]21: 0.0

C4H2ClF3O2 (±0.5 kcal/mol):

- O=C=C(CCl)OC(F)(F)F: 25.6
- O=C=C(Cl)COC(F)(F)F: 22.7
- O=C(Cl)CC(=O)C(F)(F)F: 0.0

C8H7F3N2O2S2 (±0.3 kcal/mol):

- FC(F)(F)[C@@H]1[C@H](Oc2ccnnc2)OS[C@@H]1S: 3.9
- FC(F)(F)[C@@H]1[C@@H](Oc2ccnnc2)OS[C@@H]1S: 3.2
- FC(F)(F)[C@@H]1[C@H](Oc2ccnnc2)OS[C@H]1S: 2.1
- FC(F)(F)[C@@H]1[C@@H](Oc2ccnnc2)OS[C@H]1S: 0.0

C13H18O (±0.6 kcal/mol):

- C=C[C@@H](CC(C)=O)C[C@@H](C#CC)C=C: 64.7
- CC(=O)C[C@H]1C=C[C@@H](C2CCC2)C=C1: 37.0
- CC(C)(C)/C=C/OCc1ccccc1: 19.0
- CO[C@@H]1CC[C@@H](Cc2ccccc2)C1: 9.4
- Cc1ccc([C@@H]2CC[C@H](CO)C2)cc1: 0.0

C7H8O3 (±0.2 kcal/mol):

- O=C(O)/C=C/C=C\C=C/O: 1.9
- O=C(O)/C=C/C=C\C=C\O: 1.2
- O=C(O)/C=C/C=C/C=C\O: 0.6
- O=C(O)/C=C/C=C/C=C/O: 0.0

C13H18N2 (±0.2 kcal/mol):

- C=C[C@@H](N/C=C\C(C)C)c1ccncc1: 1.7
- C=C[C@@H](N/C=C/C(C)C)c1ccncc1: 0.0